**Calculated geometry and vibrations (isolated molecules, Å, at the energy minimum)**

**N#Cc1ccc([C@@H](O)/C=C/CCO)cc1, C12H13NO2**

28
N#Cc1ccc([C@@H](O)/C=C/CCO)cc1 C12H13NO2
H -0.21 1.43 -1.30
C 0.02 -3.56 -1.05
C -0.50 -4.89 -1.25
H -0.82 -3.36 0.92
H -2.38 1.69 1.64
C 1.54 0.41 -0.45
C 0.40 1.38 -0.40
O -1.32 2.77 3.07
C 0.13 2.15 0.66
H -2.86 3.39 1.82
H 0.98 -3.50 -2.97
H 0.08 -1.07 1.24
H 0.75 2.07 1.54
H -1.92 2.52 3.76
C -1.02 3.10 0.73
H 2.06 0.43 0.52
C -2.01 2.71 1.82
C 1.29 -1.68 -1.86
H -1.55 3.12 -0.22
H -0.66 4.10 0.95
N -0.92 -5.95 -1.40
H 1.89 -1.21 -2.62
C 1.04 -1.00 -0.68
C -0.23 -2.88 0.14
H 2.67 1.66 -1.40
O 2.45 0.73 -1.49
C 0.79 -2.96 -2.05
C 0.28 -1.61 0.32

Harmonic vibrations (cm^-1): 17, 24, 51, 87, 90, 125, 143, 174, 233, 248, 261, 290, 298, 312, 372, 407, 417, 454, 511, 525, 549, 570, 581, 654, 720, 750, 825, 839, 854, 860, 885, 920, 978, 997, 1003, 1040, 1052, 1074, 1102, 1112, 1129, 1136, 1190, 1194, 1211, 1220, 1240, 1252, 1275, 1308, 1324, 1325, 1343, 1359, 1393, 1415, 1438, 1451, 1477, 1530, 1547, 1614, 1661, 1716, 2279, 3005, 3010, 3038, 3057, 3095, 3142, 3155, 3180, 3204, 3209, 3229, 3842, 3861
Zero-point energy: 594.9 kJ/mol
Entropy at 298.15 K (vibrations below 60 cm^-1 counted as 60): 514.2 J/(mol K)
Rotational constants (GHz): 0.998, 0.260, 0.217

**OC(O)(CCl)Cc1ccco1, C7H9ClO3**

20
OC(O)(CCl)Cc1ccco1 C7H9ClO3
O 0.84 -0.02 -1.68
C 0.04 -0.76 -0.86
H 0.68 0.71 -3.61
C -1.12 -1.06 -1.50
H -1.77 -0.49 -3.59
O -1.19 -0.08 1.73
H 0.05 1.69 0.20
C 0.60 1.40 1.09
O 0.90 -0.37 2.70
C 0.57 -1.04 0.49
C 0.20 0.00 1.54
H 0.78 0.32 3.36
H 0.17 -1.99 0.86
H 1.65 -1.12 0.46
H -1.94 -1.62 -1.09
H -1.47 0.68 2.25
C -1.04 -0.46 -2.80
Cl 0.19 2.59 2.37
C 0.17 0.15 -2.85
H 1.67 1.46 0.93

Harmonic vibrations (cm^-1): 28, 63, 78, 123, 191, 259, 275, 304, 342, 368, 422, 443, 551, 570, 611, 667, 743, 753, 789, 815, 831, 881, 894, 906, 917, 954, 1029, 1053, 1085, 1104, 1132, 1179, 1211, 1247, 1261, 1265, 1300, 1319, 1365, 1427, 1453, 1469, 1483, 1549, 1649, 3080, 3111, 3137, 3185, 3260, 3272, 3292, 3788, 3793
Zero-point energy: 408.4 kJ/mol
Entropy at 298.15 K (vibrations below 60 cm^-1 counted as 60): 431.7 J/(mol K)
Rotational constants (GHz): 1.797, 0.562, 0.507